# Calculated deprotonation enthalpies (gas phase, 298.15 K, ±1.9 kJ/mol)

## CSSCCCO

ion formed: atom; deprotonation enthalpy (kJ/mol)
CSSCCC[O-]: O; 1546

## C#CCC1CCOC1=O

C#CC[C-]1CCOC1=O: C; 1524
[C-]#CCC1CCOC1=O: C; 1560